## Calculated enthalpies of isomers (gas phase, 298.15 K)

### C4H10N2S (±0.17 kcal/mol)

isomer: enthalpy above the lowest of these (kcal/mol)
- N[C@@H]1CS[C@@H](N)C1: 0.0
- N[C@@H]1CS[C@H](N)C1: 0.3

### C12H12N2O3 (±0.7 kcal/mol)

- N#Cc1ccc(CN(C=O)CCC(=O)O)cc1: 0.0
- N#Cc1ccc(COC(=N)CCC(=O)O)cc1: 9.9

### C8H17N2P (±0.2 kcal/mol)

- C=C[C@@H](N/C=C\CN)P(C)C: 0.0
- C=C[C@@H](N/C=C/CN)P(C)C: 0.4

### C8H12O3 (±0.2 kcal/mol)

- O=C(O)[C@@H]1C=CCC[C@H]1CO: 0.0
- O=C(O)[C@@H]1C=CCC[C@@H]1CO: 0.8

### C5H9ClO2 (±0.18 kcal/mol)

- OCCO/C=C/CCl: 0.0
- OCCO/C=C\CCl: 0.5

### C13H16O4 (±0.3 kcal/mol)

- COc1ccc([C@@H](O)CC(=O)C[C@@H]2CO2)cc1: 0.0
- COc1ccc([C@@H](O)CC(=O)C[C@H]2CO2)cc1: 0.2